Calculated geometry and vibrations (gas phase, Å, at the energy minimum)

CC[C@@](O)(CCF)OC, C6H13FO2:

22
CC[C@@](O)(CCF)OC
C 0.30 0.10 0.32
H -2.54 -0.40 0.38
H 1.08 -3.28 -0.02
H -2.97 1.27 0.71
O 0.38 0.28 -1.08
O 1.45 0.59 0.96
F 2.49 -1.90 0.30
C -2.20 0.63 0.27
H -0.36 2.20 -1.38
H 0.79 1.58 -2.56
H 1.23 -2.01 -1.26
C -0.86 0.87 0.94
H 1.36 2.10 -0.96
H -0.80 -1.73 0.12
C 0.55 1.62 -1.51
H -0.90 0.59 1.99
C 1.22 -2.22 -0.20
H 2.17 -0.02 0.77
H 0.18 -1.62 1.58
C 0.17 -1.41 0.51
H -2.16 0.85 -0.80
H -0.60 1.92 0.91

Frequencies (harmonic, cm-1): 63, 102, 139, 162, 192, 207, 227, 252, 311, 328, 398, 443, 495, 499, 579, 605, 730, 785, 862, 935, 954, 980, 1047, 1071, 1085, 1123, 1125, 1165, 1187, 1219, 1237, 1271, 1289, 1320, 1364, 1388, 1422, 1427, 1454, 1466, 1473, 1493, 1507, 1511, 1515, 1517, 1528, 3028, 3048, 3058, 3061, 3084, 3096, 3104, 3113, 3121, 3129, 3146, 3152, 3797
Zero-point energy: 505 kJ/mol
Entropy at 298.15 K (vibrations below 60 cm^-1 counted as 60): 415.4 J/(mol K)
Rotational constants (GHz): 2.303, 1.140, 1.002

CN[C@@H](B(O)O)c1nc(C)ns1, C5H10BN3O2S:

22
CN[C@@H](B(O)O)c1nc(C)ns1
C -0.70 0.36 1.08
H 1.11 -1.48 0.72
H -0.37 0.94 1.95
C 3.34 0.28 -1.79
C 0.25 0.73 -0.02
H -1.48 -2.54 2.57
N 1.40 1.78 -1.88
H -3.72 0.47 -0.42
H 3.68 0.89 -2.62
H -2.91 -1.00 0.16
N 1.40 0.14 -0.26
H 3.27 -0.76 -2.11
B -0.60 -1.17 1.54
O -1.63 -1.64 2.29
O 0.47 -1.96 1.27
C 2.01 0.76 -1.32
H 4.07 0.33 -0.98
C -2.75 0.02 -0.21
S -0.03 2.02 -1.10
H -2.57 0.98 1.57
N -2.03 0.88 0.72
H -2.20 -0.03 -1.15

Frequencies (harmonic, cm-1): 50, 74, 100, 120, 125, 146, 180, 216, 251, 299, 303, 311, 401, 431, 496, 550, 570, 594, 612, 674, 723, 766, 802, 831, 841, 852, 959, 1008, 1029, 1034, 1067, 1130, 1143, 1165, 1174, 1194, 1248, 1329, 1339, 1392, 1412, 1447, 1462, 1477, 1485, 1489, 1502, 1506, 1531, 1561, 2995, 3012, 3057, 3088, 3126, 3127, 3168, 3553, 3580, 3852
Zero-point energy: 448 kJ/mol
Entropy at 298.15 K (vibrations below 60 cm^-1 counted as 60): 463.3 J/(mol K)
Rotational constants (GHz): 1.326, 0.609, 0.447

Nc1ccc(CN(C=O)CCl)cc1, C9H11ClN2O:

24
Nc1ccc(CN(C=O)CCl)cc1
Cl -2.68 -1.04 2.64
H -1.58 1.96 -0.05
C 1.88 0.22 -1.36
H -2.42 0.42 0.12
O -1.43 3.27 1.85
N 2.76 -1.75 -2.48
C 0.48 -1.71 -1.64
H 0.33 -2.72 -2.00
N -1.19 0.99 1.71
H -1.10 2.06 3.45
C 0.86 0.86 -0.69
C -1.08 -0.21 2.43
H 2.83 0.72 -1.52
H -0.70 -0.03 3.43
H 3.44 -1.14 -2.90
C -1.47 0.93 0.27
H -0.46 -0.93 1.90
H 2.47 -2.47 -3.11
C -0.54 -1.06 -0.96
C -0.37 0.23 -0.48
H 1.01 1.87 -0.32
H -1.49 -1.57 -0.81
C 1.71 -1.08 -1.85
C -1.25 2.19 2.37

Frequencies (harmonic, cm-1): 15, 30, 52, 78, 139, 178, 226, 285, 296, 322, 338, 400, 404, 417, 437, 501, 572, 625, 651, 683, 692, 728, 800, 834, 834, 865, 894, 952, 957, 976, 987, 1025, 1034, 1095, 1144, 1188, 1199, 1220, 1246, 1301, 1310, 1329, 1348, 1359, 1390, 1432, 1455, 1475, 1496, 1501, 1562, 1635, 1658, 1676, 1761, 2990, 3053, 3107, 3131, 3166, 3168, 3177, 3182, 3184, 3571, 3674
Zero-point energy: 505 kJ/mol
Entropy at 298.15 K (vibrations below 60 cm^-1 counted as 60): 469.5 J/(mol K)
Rotational constants (GHz): 1.165, 0.382, 0.310

N#Cc1ncccc1CO, C7H6N2O:

16
N#Cc1ncccc1CO
C -0.20 -0.08 0.17
H -0.64 -0.80 2.12
C 1.05 -0.65 -0.11
H 2.33 1.39 -2.28
C 1.60 0.99 -1.59
H -1.48 1.56 -0.31
H 0.17 2.55 -1.92
C -0.53 1.10 -0.50
O -2.32 0.03 1.23
N 1.94 -0.14 -0.97
C -1.13 -0.73 1.15
N 1.64 -2.84 1.14
H -2.90 -0.38 1.87
H -1.34 -1.76 0.82
C 1.42 -1.87 0.56
C 0.39 1.64 -1.39

Frequencies (harmonic, cm-1): 68, 123, 127, 205, 242, 255, 382, 402, 453, 478, 577, 594, 603, 750, 767, 814, 844, 970, 1009, 1046, 1074, 1081, 1134, 1184, 1212, 1262, 1277, 1287, 1310, 1444, 1477, 1493, 1513, 1615, 1635, 2282, 3014, 3050, 3187, 3209, 3230, 3865
Zero-point energy: 314 kJ/mol
Entropy at 298.15 K (vibrations below 60 cm^-1 counted as 60): 386.8 J/(mol K)
Rotational constants (GHz): 1.578, 1.514, 0.776

N#C/C=C/[SiH3], C3H5NSi:

10
N#C/C=C/[SiH3]
Si 1.22 -1.22 -0.08
H -1.34 -0.84 -0.11
H 2.31 -0.23 0.04
H 1.35 -1.96 -1.35
N -2.70 2.33 0.14
C -0.46 1.03 0.08
C -0.40 -0.30 -0.04
H 0.43 1.64 0.16
C -1.70 1.74 0.11
H 1.28 -2.18 1.04

Frequencies (harmonic, cm-1): 125, 144, 144, 266, 418, 497, 638, 650, 816, 829, 944, 954, 970, 986, 1009, 1242, 1332, 1628, 2262, 2267, 2270, 2274, 3151, 3179
Zero-point energy: 173 kJ/mol
Entropy at 298.15 K (vibrations below 60 cm^-1 counted as 60): 329.0 J/(mol K)
Rotational constants (GHz): 31.788, 1.457, 1.416

C=Cc1ccc(N)cn1, C7H8N2:

17
C=Cc1ccc(N)cn1
H 0.29 0.41 3.75
N -0.37 -1.00 -0.39
C 0.56 1.07 1.23
C -0.01 0.18 -0.93
H 0.17 1.31 -2.78
H -0.87 -1.57 -2.84
N 0.33 -0.41 3.16
C -0.57 -0.61 -3.22
H -0.26 -1.14 3.51
C 0.46 1.23 -0.14
C -0.27 -1.14 0.92
H 0.73 2.16 -0.60
H -0.63 -0.43 -4.28
C 0.19 -0.15 1.80
C -0.13 0.34 -2.38
H 0.93 1.87 1.86
H -0.56 -2.11 1.33

Frequencies (harmonic, cm-1): 80, 152, 202, 262, 333, 364, 419, 428, 496, 552, 622, 650, 651, 759, 790, 852, 860, 924, 945, 965, 1014, 1038, 1047, 1106, 1154, 1237, 1278, 1320, 1328, 1338, 1436, 1461, 1528, 1616, 1643, 1667, 1683, 3142, 3155, 3166, 3176, 3196, 3256, 3568, 3670
Zero-point energy: 362 kJ/mol
Entropy at 298.15 K (vibrations below 60 cm^-1 counted as 60): 365.7 J/(mol K)
Rotational constants (GHz): 5.080, 1.041, 0.865